Geometry and vibrations (computed, gas phase, Å, at the energy minimum)

**Nc1ccnc(S[C@]2(N)[C@@H](NC(=O)C3CCCCC3)CS[C@H]2S)n1, C15H23N5OS3**

Frequencies (harmonic, cm-1): 12, 15, 32, 40, 63, 66, 67, 92, 112, 150, 164, 183, 193, 203, 207, 210, 230, 238, 252, 276, 289, 298, 311, 345, 350, 356, 378, 381, 413, 430, 439, 448, 476, 485, 502, 508, 512, 552, 569, 611, 668, 681, 725, 731, 750, 762, 776, 784, 800, 811, 821, 829, 863, 890, 904, 908, 909, 942, 945, 946, 965, 974, 997, 998, 1014, 1054, 1055, 1066, 1078, 1086, 1093, 1116, 1119, 1125, 1163, 1175, 1204, 1211, 1214, 1235, 1246, 1259, 1266, 1280, 1283, 1289, 1305, 1332, 1342, 1348, 1365, 1369, 1372, 1376, 1380, 1388, 1392, 1394, 1419, 1482, 1488, 1490, 1494, 1496, 1498, 1511, 1535, 1607, 1623, 1648, 1658, 1740, 2690, 3001, 3014, 3014, 3024, 3032, 3037, 3069, 3073, 3075, 3077, 3081, 3089, 3115, 3124, 3139, 3181, 3212, 3478, 3563, 3603, 3636, 3733
Zero-point energy: 10.450 eV
Entropy at 298.15 K (vibrations below 60 cm^-1 counted as 60): 685.4 J/(mol K)
Rotational constants (GHz): 0.255, 0.142, 0.110

47
C15H23N5OS3
N 4.010 2.617 0.116
C 3.623 1.352 0.437
C 3.884 0.792 1.699
C 3.428 -0.487 1.905
N 2.759 -1.191 0.977
C 2.537 -0.542 -0.157
S 1.635 -1.319 -1.459
C 0.663 -2.684 -0.702
N -0.240 -3.146 -1.732
C -0.153 -2.234 0.524
N -1.142 -1.238 0.211
C -0.969 0.079 0.530
O -0.032 0.471 1.204
C -2.002 1.030 -0.037
C -1.339 1.851 -1.150
C -2.301 2.888 -1.717
C -2.837 3.798 -0.617
C -3.504 2.983 0.485
C -2.547 1.944 1.058
C -0.770 -3.502 1.099
S 0.530 -4.766 1.011
C 1.544 -3.832 -0.189
S 2.260 -4.907 -1.450
N 2.944 0.683 -0.492
H 3.952 2.859 -0.857
H 4.740 3.047 0.651
H 4.411 1.339 2.466
H 3.601 -0.989 2.848
H 0.286 -3.629 -2.453
H -0.700 -2.356 -2.168
H 0.530 -1.791 1.245
H -1.937 -1.499 -0.346
H -2.831 0.457 -0.469
H -0.462 2.345 -0.725
H -0.976 1.186 -1.938
H -1.800 3.475 -2.488
H -3.140 2.379 -2.202
H -3.541 4.521 -1.033
H -2.008 4.369 -0.190
H -3.858 3.639 1.282
H -4.385 2.480 0.076
H -1.698 2.437 1.536
H -3.044 1.348 1.826
H -1.625 -3.818 0.505
H -1.068 -3.357 2.134
H 2.388 -3.390 0.335
H 1.185 -5.693 -1.589

**C#CC(=O)CCC(=O)O, C6H6O3**

Frequencies (harmonic, cm-1): 33, 54, 84, 141, 217, 253, 293, 394, 510, 544, 548, 589, 638, 657, 660, 703, 776, 827, 965, 993, 1062, 1126, 1167, 1219, 1262, 1325, 1396, 1437, 1449, 1463, 1744, 1819, 2155, 3056, 3072, 3104, 3131, 3458, 3774
Zero-point energy: 2.982 eV
Entropy at 298.15 K (vibrations below 60 cm^-1 counted as 60): 400.5 J/(mol K)
Rotational constants (GHz): 4.091, 0.853, 0.850

15
C6H6O3
C 2.779 2.062 1.209
C 2.035 1.163 0.904
C 1.104 0.102 0.548
O 1.495 -0.995 0.215
C -0.359 0.458 0.645
C -1.243 -0.664 0.146
C -1.105 -0.851 -1.340
O -0.619 -0.054 -2.099
O -1.629 -2.022 -1.746
H 3.453 2.841 1.471
H -0.522 1.374 0.076
H -0.572 0.693 1.690
H -1.008 -1.607 0.635
H -2.292 -0.446 0.349
H -1.516 -2.053 -2.704